## Bonds broken and formed (computed, isolated molecules, 298.15 K, bond dissociation enthalpies in kcal/mol, ±0.5 kcal/mol)

CS(=O)(=O)c1c[nH]c(F)c1 + hydrogen chloride (Cl) → CS(=O)(=O)c1cc(F)[nH]c1Cl + hydrogen ([H][H]); broken C-H in CS(=O)(=O)c1c[nH]c(F)c1 122.7, Cl-H in hydrogen chloride (Cl) 103.0; formed C-Cl in CS(=O)(=O)c1cc(F)[nH]c1Cl 101.3, H-H in hydrogen ([H][H]) 104.1; ΔH 225.7 - 205.4 = 20.3 kcal/mol

CCc1nnon1 + hydrogen fluoride (F) → CCF + c1nnon1; broken C-C in CCc1nnon1 116.7, F-H in hydrogen fluoride (F) 136.3; formed C-F in CCF 113.1, C-H in c1nnon1 123.1; ΔH 253.0 - 236.2 = 16.8 kcal/mol

C#CCCC(C)F + water (O) → C#CCCC(C)O + hydrogen fluoride (F); broken C-F in C#CCCC(C)F 115.6, O-H in water (O) 118.6; formed C-O in C#CCCC(C)O 96.1, F-H in hydrogen fluoride (F) 136.3; ΔH 234.2 - 232.4 = 1.8 kcal/mol